# Conformers (computed, isolated molecules, atoms numbered as in the SMILES, hydrogens last, ±0.004 eV)

## O/N=C/c1ccc2cnnnc2c1

conformer  shape                                 ΔE (eV)
1          H14-O1-N2-C3 -180°; N2-C3-C4-C5 1°    0.000
2          H14-O1-N2-C3 -180°; N2-C3-C4-C5 180°  0.056

## O/N=C\c1ccc2n[nH]cc2n1

conformer  shape                                                                ΔE (eV)
1          H13-O1-N2-C3 0°; N2-C3-C4-C5 -180°; hydrogen bond O1-H···N12 1.73 Å  0.000
2          H13-O1-N2-C3 180°; N2-C3-C4-C5 3°                                    0.083
3          H13-O1-N2-C3 180°; N2-C3-C4-C5 -178°                                 0.263

## O/N=C\c1ccc2nc3c(cc2c1)NCC3

conformer  shape                                 ΔE (eV)
1          H17-O1-N2-C3 -180°; N2-C3-C4-C5 180°  0.000
2          H17-O1-N2-C3 -180°; N2-C3-C4-C5 0°    0.014